Computed effects of one substituent (gas phase, 298.15 K, ±2 kJ/mol)

Bond dissociation enthalpy

{"substituent": "2-thienyl", "molecule": "FC(F)(F)OCCc1cccs1", "product": "FC(F)(F)OC[CH]c1cccs1 + [H]", "bond_dissociation_enthalpy_kj_per_mol": 363}
{"substituent": "formyl", "molecule": "O=CCCOC(F)(F)F", "product": "O=C[CH]COC(F)(F)F + [H]", "bond_dissociation_enthalpy_kj_per_mol": 389}
{"substituent": "acetamido", "molecule": "CC(=O)NCCOC(F)(F)F", "product": "CC(=O)N[CH]COC(F)(F)F + [H]", "bond_dissociation_enthalpy_kj_per_mol": 397}
{"substituent": "hydroxy", "molecule": "OCCOC(F)(F)F", "product": "O[CH]COC(F)(F)F + [H]", "bond_dissociation_enthalpy_kj_per_mol": 402}
{"substituent": "bromo", "molecule": "FC(F)(F)OCCBr", "product": "FC(F)(F)OC[CH]Br + [H]", "bond_dissociation_enthalpy_kj_per_mol": 418}
{"substituent": "methyl", "molecule": "CCCOC(F)(F)F", "product": "C[CH]COC(F)(F)F + [H]", "bond_dissociation_enthalpy_kj_per_mol": 419}
{"substituent": "hydroxymethyl", "molecule": "OCCCOC(F)(F)F", "product": "OC[CH]COC(F)(F)F + [H]", "bond_dissociation_enthalpy_kj_per_mol": 425}
{"substituent": "H", "molecule": "CCOC(F)(F)F", "product": "[CH2]COC(F)(F)F + [H]", "bond_dissociation_enthalpy_kj_per_mol": 432}

{"substituent": "ethynyl", "molecule": "C#CCNCC(=O)OC", "product": "C#C[CH2] + COC(=O)C[NH]", "bond_dissociation_enthalpy_kj_per_mol": 295}
{"substituent": "phenyl", "molecule": "COC(=O)CNCc1ccccc1", "product": "COC(=O)C[NH] + [CH2]c1ccccc1", "bond_dissociation_enthalpy_kj_per_mol": 298}
{"substituent": "formyl", "molecule": "COC(=O)CNCC=O", "product": "COC(=O)C[NH] + [CH2]C=O", "bond_dissociation_enthalpy_kj_per_mol": 317}
{"substituent": "acetyl", "molecule": "COC(=O)CNCC(C)=O", "product": "COC(=O)C[NH] + [CH2]C(C)=O", "bond_dissociation_enthalpy_kj_per_mol": 325}
{"substituent": "mercapto", "molecule": "COC(=O)CNCS", "product": "COC(=O)C[NH] + [CH2]S", "bond_dissociation_enthalpy_kj_per_mol": 326}
{"substituent": "methylthio", "molecule": "COC(=O)CNCSC", "product": "COC(=O)C[NH] + [CH2]SC", "bond_dissociation_enthalpy_kj_per_mol": 326}
{"substituent": "carboxy", "molecule": "COC(=O)CNCC(=O)O", "product": "COC(=O)C[NH] + [CH2]C(=O)O", "bond_dissociation_enthalpy_kj_per_mol": 328}
{"substituent": "methoxycarbonyl", "molecule": "COC(=O)CNCC(=O)OC", "product": "[CH2]C(=O)OC + COC(=O)C[NH]", "bond_dissociation_enthalpy_kj_per_mol": 329}
{"substituent": "acetamido", "molecule": "COC(=O)CNCNC(C)=O", "product": "COC(=O)C[NH] + [CH2]NC(C)=O", "bond_dissociation_enthalpy_kj_per_mol": 338}
{"substituent": "cyclopropyl", "molecule": "COC(=O)CNCC1CC1", "product": "COC(=O)C[NH] + [CH2]C1CC1", "bond_dissociation_enthalpy_kj_per_mol": 339}
{"substituent": "carbamoyl", "molecule": "COC(=O)CNCC(N)=O", "product": "COC(=O)C[NH] + [CH2]C(N)=O", "bond_dissociation_enthalpy_kj_per_mol": 341}
{"substituent": "ethyl", "molecule": "CCCNCC(=O)OC", "product": "[CH2]CC + COC(=O)C[NH]", "bond_dissociation_enthalpy_kj_per_mol": 347}
{"substituent": "tert-butyl", "molecule": "COC(=O)CNCC(C)(C)C", "product": "COC(=O)C[NH] + [CH2]C(C)(C)C", "bond_dissociation_enthalpy_kj_per_mol": 350}
{"substituent": "benzyl", "molecule": "COC(=O)CNCCc1ccccc1", "product": "COC(=O)C[NH] + [CH2]Cc1ccccc1", "bond_dissociation_enthalpy_kj_per_mol": 351}
{"substituent": "hydroxy", "molecule": "COC(=O)CNCO", "product": "COC(=O)C[NH] + [CH2]O", "bond_dissociation_enthalpy_kj_per_mol": 352}
{"substituent": "trifluoromethyl", "molecule": "COC(=O)CNCC(F)(F)F", "product": "COC(=O)C[NH] + [CH2]C(F)(F)F", "bond_dissociation_enthalpy_kj_per_mol": 354}
{"substituent": "hydroxymethyl", "molecule": "COC(=O)CNCCO", "product": "COC(=O)C[NH] + [CH2]CO", "bond_dissociation_enthalpy_kj_per_mol": 359}
{"substituent": "chloro", "molecule": "COC(=O)CNCCl", "product": "COC(=O)C[NH] + [CH2]Cl", "bond_dissociation_enthalpy_kj_per_mol": 361}
{"substituent": "bromo", "molecule": "COC(=O)CNCBr", "product": "COC(=O)C[NH] + [CH2]Br", "bond_dissociation_enthalpy_kj_per_mol": 368}
{"substituent": "fluoro", "molecule": "COC(=O)CNCF", "product": "COC(=O)C[NH] + [CH2]F", "bond_dissociation_enthalpy_kj_per_mol": 382}

Proton affinity

{"substituent": "cyano", "molecule": "N#CCCC(N)C#N", "product": "N#CCCC([NH3+])C#N", "proton_affinity_kj_per_mol": 848}
{"substituent": "hydroxy", "molecule": "N#CCCC(N)O", "product": "N#CCCC([NH3+])O", "proton_affinity_kj_per_mol": 894}
{"substituent": "H", "molecule": "N#CCCCN", "product": "N#CCCC[NH3+]", "proton_affinity_kj_per_mol": 911}
{"substituent": "carbamoyl", "molecule": "N#CCCC(N)C(N)=O", "product": "N#CCCC([NH3+])C(N)=O", "proton_affinity_kj_per_mol": 913}
{"substituent": "4-fluorophenyl", "molecule": "N#CCCC(N)c1ccc(F)cc1", "product": "N#CCCC([NH3+])c1ccc(F)cc1", "proton_affinity_kj_per_mol": 917}
{"substituent": "methyl", "molecule": "CC(N)CCC#N", "product": "CC([NH3+])CCC#N", "proton_affinity_kj_per_mol": 921}